Geometry of O=C(NC1CCCC1)N[C@@H]1C[C@@H]2CCN[C@@H]2C1, C13H23N3O (computed, gas phase, Å, at the energy minimum)

40
C13H23N3O
O -1.699 -0.974 -0.075
C -0.830 -0.678 0.727
N -0.425 -1.519 1.739
C -0.884 -2.900 1.724
C -0.449 -3.608 3.025
C 0.117 -4.960 2.586
C 0.762 -4.635 1.241
C -0.293 -3.753 0.577
N -0.170 0.530 0.698
C -0.645 1.565 -0.202
C -0.184 1.391 -1.646
C -0.418 2.767 -2.278
C 0.683 3.216 -3.243
C 1.649 3.968 -2.324
N 0.803 4.693 -1.370
C -0.321 3.788 -1.091
C -0.084 2.932 0.159
H 0.509 -1.371 2.084
H -1.966 -2.859 1.635
H -1.262 -3.689 3.743
H 0.343 -3.026 3.502
H -0.693 -5.677 2.436
H 0.806 -5.385 3.314
H 1.684 -4.070 1.405
H 1.016 -5.516 0.655
H -1.081 -4.382 0.159
H 0.083 -3.127 -0.229
H 0.213 0.846 1.573
H -1.739 1.588 -0.182
H 0.885 1.158 -1.631
H -0.701 0.582 -2.156
H -1.401 2.806 -2.744
H 0.286 3.904 -3.992
H 1.145 2.378 -3.765
H 2.313 4.655 -2.844
H 2.272 3.260 -1.772
H 0.445 5.518 -1.834
H -1.233 4.373 -0.982
H -0.528 3.365 1.055
H 0.994 2.846 0.323

Rotational constants (GHz): 1.452, 0.164, 0.160